**Computed conformers (isolated molecules, atoms numbered as in the SMILES, hydrogens last, ±0.4 kJ/mol)**

**O[C@H]([C@H]1CCC[C@H]2CCCCC[C@H]21)[C@H]1CCCCCc2[nH]cnc21**

conformer: shape | ΔE (kJ/mol)
1: H25-O1-C2-C3 70°; O1-C2-C3-C4 67°; O1-C2-C14-C15 -59°; C2 on C3 equatorial; C8 on C7 equatorial; C12 on C13 axial; hydrogen bond O1-H···N23 2.02 Å | 0.0
2: H25-O1-C2-C3 -176°; O1-C2-C3-C4 -36°; O1-C2-C14-C15 -162°; C2 on C3 equatorial; C8 on C7 equatorial; C12 on C13 axial; hydrogen bond O1-H···N23 1.99 Å | 15.1
3: H25-O1-C2-C3 62°; O1-C2-C3-C4 61°; O1-C2-C14-C15 -87°; C2 on C3 equatorial; C8 on C7 equatorial; C12 on C13 axial; hydrogen bond O1-H···N23 2.25 Å | 22.1
4: H25-O1-C2-C3 -168°; O1-C2-C3-C4 157°; O1-C2-C14-C15 -168°; C2 on C3 equatorial; C8 on C7 equatorial; C12 on C13 axial; hydrogen bond O1-H···N23 2.04 Å | 29.0

**O[C@H]([C@H]1CCC[C@H]2CCCCC[C@@H]21)[C@H]1CCCCCc2[nH]cnc21**

1: H25-O1-C2-C3 -167°; O1-C2-C3-C4 -66°; O1-C2-C14-C15 180°; C2 on C3 equatorial; C8 on C7 equatorial; C12 on C13 equatorial; hydrogen bond O1-H···N23 2.06 Å | 0.0
2: H25-O1-C2-C3 170°; O1-C2-C3-C4 -70°; O1-C2-C14-C15 169°; C2 on C3 equatorial; C8 on C7 equatorial; C12 on C13 equatorial; hydrogen bond O1-H···N23 1.86 Å | 1.6
3: H25-O1-C2-C3 91°; O1-C2-C3-C4 153°; O1-C2-C14-C15 -75°; hydrogen bond O1-H···N23 1.85 Å | 9.6
4: H25-O1-C2-C3 174°; O1-C2-C3-C4 -64°; O1-C2-C14-C15 164°; hydrogen bond O1-H···N23 1.89 Å | 10.7

**O[C@H]([C@H]1CCC[C@@H]2CCCCC[C@H]21)[C@H]1CCCCCc2[nH]cnc21**

1: H25-O1-C2-C3 174°; O1-C2-C3-C4 -68°; O1-C2-C14-C15 166°; C2 on C3 axial; C8 on C7 equatorial; C12 on C13 equatorial; hydrogen bond O1-H···N23 1.86 Å | 0.0
2: H25-O1-C2-C3 164°; O1-C2-C3-C4 -71°; O1-C2-C14-C15 173°; C2 on C3 axial; C8 on C7 equatorial; C12 on C13 equatorial; hydrogen bond O1-H···N23 1.84 Å | 0.4
3: H25-O1-C2-C3 123°; O1-C2-C3-C4 -46°; O1-C2-C14-C15 -158°; C2 on C3 axial; C8 on C7 equatorial; C12 on C13 equatorial; hydrogen bond O1-H···N23 1.82 Å | 6.1
4: H25-O1-C2-C3 -172°; O1-C2-C3-C4 -24°; O1-C2-C14-C15 67°; C2 on C3 axial; C8 on C7 equatorial; C12 on C13 equatorial | 8.3
5: H25-O1-C2-C3 70°; O1-C2-C3-C4 53°; O1-C2-C14-C15 -64°; hydrogen bond O1-H···N23 1.95 Å | 13.9

**O[C@H]([C@H]1CCC[C@@H]2CCCCC[C@H]21)[C@@H]1CCCCCc2[nH]cnc21**

1: H25-O1-C2-C3 -176°; O1-C2-C3-C4 26°; O1-C2-C14-C15 50°; C2 on C3 axial; C8 on C7 equatorial; C12 on C13 equatorial; hydrogen bond O1-H···N23 2.00 Å | 0.0
2: H25-O1-C2-C3 178°; O1-C2-C3-C4 55°; O1-C2-C14-C15 59°; hydrogen bond O1-H···N23 1.98 Å | 12.2
3: H25-O1-C2-C3 91°; O1-C2-C3-C4 -36°; O1-C2-C14-C15 -163°; hydrogen bond O1-H···N23 2.07 Å | 14.0
4: H25-O1-C2-C3 -170°; O1-C2-C3-C4 -70°; O1-C2-C14-C15 42°; C2 on C3 axial; C8 on C7 equatorial; C12 on C13 equatorial; hydrogen bond O1-H···N23 2.10 Å | 20.1

**Cc1ccc(/C=C/OC[N+](=O)[O-])cc1**

1: C4-C5-C6-C7 -156°; C6-C7-O8-C9 6°; C7-O8-C9-N10 -76°; O8-C9-N10-O11 -16° | 0.0
2: C4-C5-C6-C7 -21°; C6-C7-O8-C9 170°; C7-O8-C9-N10 79°; O8-C9-N10-O11 171° | 3.1
3: C4-C5-C6-C7 16°; C6-C7-O8-C9 1°; C7-O8-C9-N10 177°; O8-C9-N10-O11 -6° | 12.5

**Cc1ccc(/C=C\OC[N+](=O)[O-])cc1**

1: C4-C5-C6-C7 178°; C6-C7-O8-C9 173°; C7-O8-C9-N10 -78°; O8-C9-N10-O11 3° | 0.0
2: C4-C5-C6-C7 -2°; C6-C7-O8-C9 -176°; C7-O8-C9-N10 79°; O8-C9-N10-O11 -5° | 0.0
3: C4-C5-C6-C7 12°; C6-C7-O8-C9 175°; C7-O8-C9-N10 80°; O8-C9-N10-O11 173° | 0.0
4: C4-C5-C6-C7 -91°; C6-C7-O8-C9 -4°; C7-O8-C9-N10 -80°; O8-C9-N10-O11 2° | 11.5